Computed bond dissociation enthalpies (isolated molecules, 298.15 K, some bonds left out, from a machine-learned potential, ±3 kJ/mol):

CC(Br)(CN)CSc1nnc([N+](=O)[O-])c(Br)n1

bond: radicals formed; bond dissociation enthalpy (kJ/mol)
- N-H: CC(Br)(C[NH])CSc1nnc([N+](=O)[O-])c(Br)n1 + hydrogen atom ([H]); 424.9
- C-H: [CH2]C(Br)(CN)CSc1nnc([N+](=O)[O-])c(Br)n1 + hydrogen atom ([H]); 419.8
- C-H: CC(Br)([CH]Sc1nnc([N+](=O)[O-])c(Br)n1)CN + hydrogen atom ([H]); 390.8
- C-S: CC(Br)(CN)C[S] + O=[N+]([O-])c1nn[c]nc1Br; 374.9
- C-C: methyl radical ([CH3]) + NC[C](Br)CSc1nnc([N+](=O)[O-])c(Br)n1; 372.3
- C-N: [CH2]C(C)(Br)CSc1nnc([N+](=O)[O-])c(Br)n1 + amino radical ([NH2]); 361.2
- C-C: C[C](Br)CN + [CH2]Sc1nnc([N+](=O)[O-])c(Br)n1; 349.0
- C-C: C[C](Br)CSc1nnc([N+](=O)[O-])c(Br)n1 + [CH2]N; 339.2
- C-S: [CH2]C(C)(Br)CN + O=[N+]([O-])c1nnc([S])nc1Br; 322.2
- C-Br: CC(Br)(CN)CSc1n[c]c([N+](=O)[O-])nn1 + bromine atom ([Br]); 308.6
- C-Br: C[C](CN)CSc1nnc([N+](=O)[O-])c(Br)n1 + bromine atom ([Br]); 294.0

CC(Br)N(c1ccncn1)c1ccnc(C(=O)O)n1

- C-H: CC(Br)N(c1[c]cnc(C(=O)O)n1)c1ccncn1 + hydrogen atom ([H]); 472.9
- C-H: CC(Br)N(c1[c]cncn1)c1ccnc(C(=O)O)n1 + hydrogen atom ([H]); 470.7
- O-H: CC(Br)N(c1ccncn1)c1ccnc(C([O])=O)n1 + hydrogen atom ([H]); 464.0
- C-O: CC(Br)N(c1ccncn1)c1ccnc([C]=O)n1 + hydroxyl radical ([OH]); 461.9
- C-H: CC(Br)N(c1ccn[c]n1)c1ccnc(C(=O)O)n1 + hydrogen atom ([H]); 456.5
- C-H: CC(Br)N(c1ccncn1)c1c[c]nc(C(=O)O)n1 + hydrogen atom ([H]); 453.3
- C-H: CC(Br)N(c1c[c]ncn1)c1ccnc(C(=O)O)n1 + hydrogen atom ([H]); 453.2
- C-H: [CH2]C(Br)N(c1ccncn1)c1ccnc(C(=O)O)n1 + hydrogen atom ([H]); 425.9
- C-C: CC(Br)N(c1ccn[c]n1)c1ccncn1 + O=[C]O; 414.8
- C-H: C[C](Br)N(c1ccncn1)c1ccnc(C(=O)O)n1 + hydrogen atom ([H]); 391.2
- C-N: CC(Br)[N]c1ccncn1 + O=C(O)c1n[c]ccn1; 389.7
- C-N: CC(Br)[N]c1ccnc(C(=O)O)n1 + [c]1ccncn1; 387.3
- C-C: methyl radical ([CH3]) + O=C(O)c1nccc(N([CH]Br)c2ccncn2)n1; 359.3
- C-N: C[CH]Br + O=C(O)c1nccc([N]c2ccncn2)n1; 337.7
- C-Br: C[CH]N(c1ccncn1)c1ccnc(C(=O)O)n1 + bromine atom ([Br]); 272.5

CC(C#CN1COC2COCCCNC2C1)c1cnns1

- C-N: [C]#CC(C)c1cnns1 + C1CNC2C[N]COC2COC1; 485.5
- C-H: CC(C#CN1COC2COCCCNC2C1)c1[c]nns1 + hydrogen atom ([H]); 484.7
- C-H: [CH2]C(C#CN1COC2COCCCNC2C1)c1cnns1 + hydrogen atom ([H]); 434.0
- C-H: CC(C#CN1COC2CO[CH]CCNC2C1)c1cnns1 + hydrogen atom ([H]); 410.1
- C-H: CC(C#CN1COC2COC[CH]CNC2C1)c1cnns1 + hydrogen atom ([H]); 409.8
- N-H: CC(C#CN1COC2COCCC[N]C2C1)c1cnns1 + hydrogen atom ([H]); 401.3
- C-H: CC(C#CN1COC2[CH]OCCCNC2C1)c1cnns1 + hydrogen atom ([H]); 400.8
- C-H: CC(C#CN1COC2COCCCN[C]2C1)c1cnns1 + hydrogen atom ([H]); 398.6
- C-C: C[CH]C#CN1COC2COCCCNC2C1 + [c]1cnns1; 398.1
- C-H: CC(C#CN1[CH]C2NCCCOCC2OC1)c1cnns1 + hydrogen atom ([H]); 396.1
- C-H: CC(C#CN1CO[C]2COCCCNC2C1)c1cnns1 + hydrogen atom ([H]); 395.3
- C-H: CC(C#CN1COC2COCC[CH]NC2C1)c1cnns1 + hydrogen atom ([H]); 395.0
- C-H: CC(C#CN1[CH]OC2COCCCNC2C1)c1cnns1 + hydrogen atom ([H]); 394.2
- C-C: C[CH]c1cnns1 + [C]#CN1COC2COCCCNC2C1; 369.8
- C-H: C[C](C#CN1COC2COCCCNC2C1)c1cnns1 + hydrogen atom ([H]); 310.4
- C-C: methyl radical ([CH3]) + C(#CN1COC2COCCCNC2C1)[CH]c1cnns1; 272.1

CC(C#N)N1CCCC(C=O)C1

- C-C: C[CH]N1CCCC(C=O)C1 + [C]#N; 471.1
- C-H: [CH2]C(C#N)N1CCCC(C=O)C1 + hydrogen atom ([H]); 428.8
- C-H: CC(C#N)N1C[CH]CC(C=O)C1 + hydrogen atom ([H]); 420.8
- C-H: CC(C#N)N1CC[CH]C(C=O)C1 + hydrogen atom ([H]); 420.2
- C-H: CC(C#N)N1[CH]CCC(C=O)C1 + hydrogen atom ([H]); 394.9
- C-H: CC(C#N)N1[CH]C(C=O)CCC1 + hydrogen atom ([H]); 394.8
- C-H: CC(C#N)N1CCCC([C]=O)C1 + hydrogen atom ([H]); 373.9
- C-H: CC(C#N)N1CCC[C](C=O)C1 + hydrogen atom ([H]); 371.5
- C-H: C[C](C#N)N1CCCC(C=O)C1 + hydrogen atom ([H]); 353.6
- C-C: CC(C#N)N1C[CH]CCC1 + formyl radical ([CH]=O); 350.9
- C-C: methyl radical ([CH3]) + N#C[CH]N1CCCC(C=O)C1; 308.1
- C-N: C[CH]C#N + O=CC1CCC[N]C1; 306.4